# Proton affinities, calculated (isolated molecules, 298.15 K, ±0.6 kcal/mol)

## O=CC1CCNC(=O)C1

ion formed: atom; proton affinity (kcal/mol)
O=CC1CCNC(=[OH+])C1: O; 217.2

## C=CC(C=O)CN

C=CC(C=O)C[NH3+]: N; 223.9

## CC(=O)CC1NC(=O)C1c1ccc([N+](=O)[O-])cc1

CC(=O)CC1NC(=[OH+])C1c1ccc([N+](=O)[O-])cc1: O; 206.9

## Cc1ocnc1S(=O)(=O)C1CCc2c1ncc1ccccc21

Cc1ocnc1S(=O)(=O)C1CCc2c1[nH+]cc1ccccc21: N; 236.9